Bond strengths of Nc1scc(SC23CCCC(O)C2CCNC3)c1NO (calculated, isolated molecules, 298.15 K, ±0.7 kcal/mol):

| bond | radicals formed | bond dissociation enthalpy (kcal/mol) |
| --- | --- | --- |
| N-O | [NH]c1c(SC23CCCC(O)C2CCNC3)csc1N + [OH] | 43.3 |
| C-S | Nc1scc([S])c1NO + OC1CCC[C]2CNCCC21 | 64.8 |
| N-H | Nc1scc(SC23CCCC(O)C2CCNC3)c1[N]O + [H] | 72.7 |
| O-H | Nc1scc(SC23CCCC(O)C2CCNC3)c1N[O] + [H] | 73.4 |
| N-H | [NH]c1scc(SC23CCCC(O)C2CCNC3)c1NO + [H] | 80.3 |
| C-H | Nc1scc(SC23[CH]NCCC2C(O)CCC3)c1NO + [H] | 89.5 |
| C-N | Nc1[c]c(SC23CCCC(O)C2CCNC3)cs1 + [NH]O | 89.5 |
| C-H | Nc1scc(SC23CCCC(O)C2C[CH]NC3)c1NO + [H] | 93.9 |
| C-S | Nc1sc[c]c1NO + OC1CCCC2([S])CNCCC12 | 94.0 |
| C-H | Nc1scc(SC23CCC[C](O)C2CCNC3)c1NO + [H] | 94.4 |
| C-O | Nc1scc(SC23CCC[CH]C2CCNC3)c1NO + [OH] | 95.9 |
| N-H | Nc1scc(SC23CCCC(O)C2CC[N]C3)c1NO + [H] | 96.2 |
| C-H | Nc1scc(SC23CCCC(O)[C]2CCNC3)c1NO + [H] | 96.6 |
| C-H | Nc1scc(SC23[CH]CCC(O)C2CCNC3)c1NO + [H] | 99.1 |
| C-H | Nc1scc(SC23C[CH]CC(O)C2CCNC3)c1NO + [H] | 100.5 |
| C-H | Nc1scc(SC23CCCC(O)C2[CH]CNC3)c1NO + [H] | 102.0 |
| C-H | Nc1scc(SC23CC[CH]C(O)C2CCNC3)c1NO + [H] | 102.3 |
| O-H | Nc1scc(SC23CCCC([O])C2CCNC3)c1NO + [H] | 104.7 |
| C-N | [NH2] + ONc1[c]scc1SC12CCCC(O)C1CCNC2 | 109.3 |
| C-H | Nc1s[c]c(SC23CCCC(O)C2CCNC3)c1NO + [H] | 119.1 |